# Weakest bonds of unstable molecules, computed (isolated molecules, 298.15 K, from a machine-learned potential, ±1.8 kJ/mol)

molecule	weakest bond	bond dissociation enthalpy (kJ/mol)
O=C(CF)OO	O-O	192.3